# Bond strengths of C=CCC(=O)C=CCN (calculated, gas phase, 298.15 K, ±0.5 kcal/mol)

| bond | radicals formed | bond dissociation enthalpy (kcal/mol) |
| --- | --- | --- |
| C-H | [CH]=CCC(=O)C=CCN + hydrogen atom, [H] | 111.1 |
| C-H | C=CCC(=O)[C]=CCN + hydrogen atom, [H] | 109.2 |
| C-H | C=[C]CC(=O)C=CCN + hydrogen atom, [H] | 107.9 |
| C-H | C=CCC(=O)C=[C]CN + hydrogen atom, [H] | 107.2 |
| N-H | C=CCC(=O)C=CC[NH] + hydrogen atom, [H] | 100.2 |
| C-C | C=CC[C]=O + [CH]=CCN | 96.5 |
| C-C | [CH]=CC(=O)CC=C + [CH2]N | 93.8 |
| C-C | vinyl radical, [CH]=C + [CH2]C(=O)C=CCN | 93.8 |
| C-H | C=C[CH]C(=O)C=CCN + hydrogen atom, [H] | 81.2 |
| C-H | C=CCC(=O)C=C[CH]N + hydrogen atom, [H] | 72.8 |
| C-N | [CH2]C=CC(=O)CC=C + amino radical, [NH2] | 68.1 |
| C-C | allyl radical, [CH2]C=C + NCC=C[C]=O | 67.9 |